Calculated isomers (isolated molecules, 298.15 K)

C3H6O2S (±0.3 kcal/mol):

| isomer | relative enthalpy (kcal/mol) |
| --- | --- |
| CC(=O)[C@@H](O)S | 3.8 |
| CC(=O)SCO | 0.0 |

C11H19OP (±0.2 kcal/mol):

| isomer | relative enthalpy (kcal/mol) |
| --- | --- |
| CC(=O)[C@@H]1C[C@@H]2[C@@H]1CC[C@H]2P(C)C | 21.1 |
| CC(=O)[C@@H]1C[C@H]2[C@@H]1CC[C@@H]2P(C)C | 0.4 |
| CC(=O)[C@@H]1C[C@@H]2[C@H]1CC[C@H]2P(C)C | 0.2 |
| CC(=O)[C@@H]1C[C@@H]2[C@H]1CC[C@@H]2P(C)C | 0.0 |

C8H8N2 (±0.5 kcal/mol):

| isomer | relative enthalpy (kcal/mol) |
| --- | --- |
| C#Cc1nc(C2CC2)c[nH]1 | 50.2 |
| C=Cc1ccc(C=C)nn1 | 38.7 |
| C#Cc1ncc(CC)cn1 | 35.0 |
| Nc1ccc([C@@H]2C=N2)cc1 | 32.7 |
| C#Cc1ccnc(CC)n1 | 30.9 |
| [N-]=[N+]=CCc1ccccc1 | 30.6 |
| C=Cc1ccnc(C=C)n1 | 14.6 |
| N#C[C@@H](N)c1ccccc1 | 0.0 |

C6H11ClOSi (±0.19 kcal/mol):

| isomer | relative enthalpy (kcal/mol) |
| --- | --- |
| O=C1[C@@H](CCl)CC[C@@H]1[SiH3] | 0.3 |
| O=C1[C@@H](CCl)CC[C@H]1[SiH3] | 0.0 |

C7H8N2O4 (±0.6 kcal/mol):

| isomer | relative enthalpy (kcal/mol) |
| --- | --- |
| C=Cc1ocnc1NOC(=O)OC | 18.7 |
| CC(=O)Nc1coc(/C(O)=N/O)c1 | 0.0 |

C10H8N2O3 (±0.2 kcal/mol):

| isomer | relative enthalpy (kcal/mol) |
| --- | --- |
| N#C/C=N/OC(=O)COc1ccccc1 | 0.4 |
| N#C/C=N\OC(=O)COc1ccccc1 | 0.0 |

C10H10N2O2 (±0.6 kcal/mol):

| isomer | relative enthalpy (kcal/mol) |
| --- | --- |
| N#CCOC(=O)Cc1ccc(N)cc1 | 14.9 |
| N#C[C@@H](CC(=O)O)c1ccc(N)cc1 | 0.0 |

C10H18N6O5S (±0.3 kcal/mol):

| isomer | relative enthalpy (kcal/mol) |
| --- | --- |
| C[C@@H](OCS(C)(=O)=O)O[C@H]1CN(C)CN1C(=O)n1cnnn1 | 2.0 |
| C[C@@H](OCS(C)(=O)=O)O[C@@H]1CN(C)CN1C(=O)n1cnnn1 | 0.0 |